# Calculated bond strengths of NC(=O)c1cccc(C(=O)Cc2ccccc2)c1 (gas phase, 298.15 K, from a machine-learned potential, ±0.7 kcal/mol)

bond  radicals formed                                           bond dissociation enthalpy (kcal/mol)
C-H   NC(=O)c1cccc(C(=O)Cc2cc[c]cc2)c1 + [H] (hydrogen atom)    113.1
C-H   NC(=O)c1cccc(C(=O)Cc2[c]cccc2)c1 + [H] (hydrogen atom)    113.1
C-H   NC(=O)c1c[c]cc(C(=O)Cc2ccccc2)c1 + [H] (hydrogen atom)    112.9
C-H   NC(=O)c1cccc(C(=O)Cc2c[c]ccc2)c1 + [H] (hydrogen atom)    112.8
C-H   NC(=O)c1cc[c]c(C(=O)Cc2ccccc2)c1 + [H] (hydrogen atom)    112.4
C-H   NC(=O)c1[c]ccc(C(=O)Cc2ccccc2)c1 + [H] (hydrogen atom)    111.5
N-H   [NH]C(=O)c1cccc(C(=O)Cc2ccccc2)c1 + [H] (hydrogen atom)   111.1
C-H   NC(=O)c1[c]c(C(=O)Cc2ccccc2)ccc1 + [H] (hydrogen atom)    109.0
C-C   N[C]=O + O=C(Cc1ccccc1)c1c[c]ccc1                         101.5
C-C   NC(=O)c1c[c]ccc1 + O=[C]Cc1ccccc1                         99.5
C-N   [NH2] (amino radical) + O=[C]c1cccc(C(=O)Cc2ccccc2)c1     99.1
C-C   [CH2]C(=O)c1cccc(C(N)=O)c1 + [c]1ccccc1 (phenyl radical)  97.6
C-H   NC(=O)c1cccc(C(=O)[CH]c2ccccc2)c1 + [H] (hydrogen atom)   84.8
C-C   NC(=O)c1cccc([C]=O)c1 + [CH2]c1ccccc1 (benzyl radical)    73.1